## Geometry (calculated, gas phase, Å, at the energy minimum)

### CO/C=C/C=C\C=C/C(C)=O, C9H12O2

Rotational constants (GHz): 3.893, 0.327, 0.303

23
CO/C=C/C=C\C=C/C(C)=O C9H12O2
C 0.4060 0.4869 -0.7310
C 0.5094 -0.9484 1.2729
H 0.2508 1.7040 -2.4230
C -3.6176 -1.3604 2.1700
O 3.2677 0.8800 -1.3962
C 1.1171 -0.2643 0.2741
H -3.4922 -0.2769 2.1831
C 2.3710 1.3732 -2.0567
H 2.2255 3.2083 -3.1573
C 2.6730 2.2202 -3.2691
H -4.5681 -1.6266 2.6182
H 3.7471 2.3110 -3.3938
H 2.2343 1.7655 -4.1580
H -3.5802 -1.7186 1.1401
H 1.1498 -1.4823 1.9666
C -1.3480 -1.7866 2.5704
H 2.1935 -0.2745 0.2121
H -0.6600 -2.3064 3.2236
H -1.6087 -0.5407 0.8894
C -0.9086 -1.0537 1.5310
O -2.6202 -1.9901 2.9551
C 0.9346 1.2001 -1.7512
H -0.6762 0.4806 -0.6703

### CO/C=C/C=C\C=C\C(C)=O, C9H12O2

Rotational constants (GHz): 2.375, 0.364, 0.317

23
CO/C=C/C=C\C=C\C(C)=O C9H12O2
O -2.5423 1.8192 -2.9800
H -1.5347 -0.8282 2.0715
C 1.1347 -1.0577 1.8343
H 4.4884 -1.7160 2.3223
O 3.0657 -0.6849 0.5226
H 0.7768 -1.4626 2.7737
H -0.6643 0.7278 -1.3410
H -3.7002 1.2277 -1.4563
C -1.6916 0.7128 -1.0104
H -0.5756 2.4590 -2.8468
H -3.0642 0.1330 0.5420
C 3.4480 -1.7282 2.6298
C -2.0151 0.1247 0.2685
H 3.1274 -2.7529 2.8204
H 3.3286 -1.1742 3.5616
C -1.2271 1.8853 -3.5072
C 2.5874 -1.1130 1.5570
H -0.8161 0.8841 -3.6424
H -1.3108 2.3829 -4.4665
H 0.7151 -0.1326 0.0310
C -1.1436 -0.4253 1.1456
C 0.2803 -0.5173 0.9460
C -2.6666 1.2364 -1.7758